Calculated positions (Å) and forces (eV/Å, ±0.009), a distorted molecule. Atoms in the order of the SMILES, hydrogens last

CSCNC(=O)CC=O

Energy above the relaxed shape: 5.727 eV

| atom | x (Å) | y (Å) | z (Å) | Fx (eV/Å) | Fy (eV/Å) | Fz (eV/Å) |
| --- | --- | --- | --- | --- | --- | --- |
| C1 | 0.939 | -2.254 | -0.960 | -4.480 | -1.230 | -15.536 |
| S2 | 1.221 | -0.863 | -2.234 | 0.983 | -1.609 | 1.255 |
| C3 | -0.134 | 0.161 | -1.842 | -3.048 | 1.191 | 0.820 |
| N4 | -0.124 | 0.679 | -0.480 | 2.407 | 4.009 | 1.872 |
| C5 | -1.040 | 0.432 | 0.599 | 3.325 | -2.767 | -6.401 |
| O6 | -1.781 | -0.477 | 0.451 | -4.002 | -2.811 | -1.477 |
| C7 | -0.824 | 0.707 | 1.922 | 0.648 | 8.124 | 2.895 |
| C8 | 0.461 | 1.804 | 2.065 | 1.544 | -1.142 | 1.341 |
| O9 | 1.352 | 2.179 | 1.215 | -4.300 | -1.226 | 4.343 |
| H10 | -0.298 | -2.533 | -1.172 | 3.311 | 0.385 | 0.162 |
| H11 | 1.492 | -3.075 | -1.246 | 1.255 | -1.507 | -0.488 |
| H12 | 0.844 | -2.101 | -0.113 | -0.248 | 3.512 | 14.257 |
| H13 | -1.128 | -0.369 | -1.881 | 0.973 | 0.315 | -0.598 |
| H14 | -0.119 | 1.079 | -2.512 | -0.047 | -1.447 | 0.376 |
| H15 | 0.645 | 1.490 | -0.379 | -2.528 | -2.599 | 0.275 |
| H16 | -1.823 | 1.448 | 2.164 | 2.717 | -1.916 | 0.053 |
| H17 | -0.842 | -0.159 | 2.562 | 0.433 | 0.092 | 0.256 |
| H18 | 0.419 | 1.958 | 3.346 | 1.059 | 0.626 | -3.408 |

Bond to hydrogen, length, relaxed length, force on H away from its neighbour:
C1–H10 1.286 1.087 -3.296
C1–H11 1.030 1.088 2.010
C1–H12 0.866 1.087 14.593
C3–H13 1.127 1.085 -0.985
C3–H14 1.137 1.088 -1.391
N4–H15 1.122 1.011 -3.586
C7–H16 1.267 1.094 -3.252
C7–H17 1.077 1.093 0.071
C8–H18 1.291 1.103 -3.342